## Calculated isomers (gas phase, 298.15 K)

### C7H14OS (±1.7 kJ/mol)

isomer: enthalpy above the lowest of these (kJ/mol)
CSC[C@H](C)CC(C)=O: 0
C[S@](=O)CCCC1CC1: 162
CC(=O)CCCCCS: 2
CSCCCCCC=O: 44
CSCCCCC(C)=O: 11
C[S@](=O)CCC1CCC1: 152
CSC[C@H](O)CC1CC1: 101
CC(=S)OCC(C)(C)C: 15

### C12H21NO2S (±1.1 kJ/mol)

CC(=O)[C@H]1CO[C@H](S)CC[C@@H]2CCNC[C@H]21: 0
CC(=O)[C@H]1CO[C@@H](S)CC[C@H]2CCNC[C@H]21: 29
CC(=O)[C@H]1CO[C@H](S)CC[C@@H]2CCNC[C@@H]21: 15
CC(=O)[C@H]1CO[C@H](S)CC[C@H]2CCNC[C@@H]21: 5

### C14H16O2S (±3 kJ/mol)

Cc1ccc(/C=C/C=C/C=C/S(C)(=O)=O)cc1: 151
CC(C)c1ccc2cccc(S(C)(=O)=O)c2c1: 0

### C12H22O4S (±1.1 kJ/mol)

CCO[C@H]1C[C@@H](O)CCC[C@H]1S(=O)(=O)C1CC1: 4
CCO[C@H]1C[C@@H](O)CCC[C@@H]1S(=O)(=O)C1CC1: 0
CCO[C@H]1C[C@H](O)CCC[C@@H]1S(=O)(=O)C1CC1: 3
CCO[C@H]1C[C@H](O)CCC[C@H]1S(=O)(=O)C1CC1: 1

### C8H12O (±0.8 kJ/mol)

CC#C[C@H]1C[C@H]1CCO: 0
CC#C[C@H]1C[C@@H]1CCO: 0

### C18H33N3O (±1.3 kJ/mol)

C1CC[C@H]2CNCCCN(C[C@]34CCC[C@H]3NCC4)[C@H]2OC1: 4
C1CC[C@H]2CNCCCN(C[C@]34CCC[C@@H]3NCC4)[C@@H]2OC1: 55
C1CC[C@H]2CNCCCN(C[C@]34CCC[C@H]3NCC4)[C@@H]2OC1: 0
C1CC[C@H]2CNCCCN(C[C@]34CCC[C@@H]3NCC4)[C@H]2OC1: 48

### C9H11NO3 (±2 kJ/mol)

C=C[C@H](OC(=O)CN)c1ccco1: 51
C=C[C@H](CC(C)=O)OC(=O)CC#N: 0

### C12H14N2O2 (±3 kJ/mol)

CC(=O)N[C@H](CO)Cc1ccc(C#N)cc1: 0
CC(=O)NC[C@H](CO)c1ccc(C#N)cc1: 13
CC(=O)OC[C@H](CN)c1ccc(C#N)cc1: 23
CC#CC[C@H](CN)c1ccc([N+](=O)[O-])cc1: 437
CC(C)C[C@H](C#N)c1ccc([N+](=O)[O-])cc1: 290
C=CCC/C(=N\C)c1ccc([N+](=O)[O-])cc1: 394
N#Cc1ccc(COC(=N)CCCO)cc1: 87
COCCC(=N)OCc1ccc(C#N)cc1: 132